**Calculated proton affinities of CC(=O)N1CC(C#N)CC1=O (isolated molecules, 298.15 K, ±2 kJ/mol)**

| ion formed | atom | proton affinity (kJ/mol) |
| --- | --- | --- |
| CC(=[OH+])N1CC(C#N)CC1=O | O | 853.2 |
| CC(=O)N1CC(C#N)CC1=[OH+] | O | 847.5 |
| CC(=O)N1CC(C#[NH+])CC1=O | N | 768.2 |